# Reaction enthalpies from bond strengths, computed (gas phase, 298.15 K, bond dissociation enthalpies in kJ/mol, ±2 kJ/mol)

COC(=O)C=CBr + O → COO + O=CC=CBr
Broken: O-C in COC(=O)C=CBr 419.4, O-H in O 496.4
Formed: O-O in COO 184.3, C-H in O=CC=CBr 378.6
ΔH = 915.8 - 562.9 = 352.9 kJ/mol

CC(C)CNS(=O)(=O)C[N+](=O)[O-] + CCl → C + CC(C)(Cl)CNS(=O)(=O)C[N+](=O)[O-]
Broken: H-C in CC(C)CNS(=O)(=O)C[N+](=O)[O-] 408.1, C-Cl in CCl 349.7
Formed: H-C in C 438.0, C-Cl in CC(C)(Cl)CNS(=O)(=O)C[N+](=O)[O-] 358.8
ΔH = 757.8 - 796.8 = -39.0 kJ/mol